Computed positions (Å) and forces (eV/Å, ±0.009), distorted molecules. Atoms in the order of the SMILES, hydrogens last

**CC(C)(C)CC[C@@H](Cl)CCl**

Energy above the relaxed shape: 0.408 eV

atom x y z Fx Fy Fz
C1 0.390 -0.522 -2.116 0.249 -1.256 0.407
C2 0.782 0.564 -1.136 -0.521 0.579 0.903
C3 2.222 0.950 -1.364 0.256 -1.581 2.351
C4 -0.105 1.805 -1.352 0.111 -0.474 0.058
C5 0.647 0.092 0.351 0.723 -1.196 -1.448
C6 -0.747 -0.326 0.757 0.718 -0.759 0.258
C7 -0.764 -0.871 2.155 0.596 -1.366 0.055
Cl8 -0.328 0.370 3.342 -0.042 0.255 0.290
C9 -2.101 -1.429 2.527 -1.480 -0.022 3.037
Cl10 -2.568 -2.887 1.645 0.072 -0.038 -0.463
H11 0.568 -0.247 -3.145 0.053 0.315 -0.281
H12 -0.656 -0.818 -2.029 -0.026 0.116 0.013
H13 0.991 -1.444 -1.934 -0.335 0.567 -0.063
H14 2.875 0.067 -1.223 -0.210 0.433 0.009
H15 2.531 1.719 -0.672 0.138 0.222 0.310
H16 2.375 1.298 -2.309 0.373 0.981 -2.749
H17 0.142 2.607 -0.656 -0.133 -0.128 0.245
H18 0.096 2.209 -2.334 -0.200 0.038 -0.422
H19 -1.161 1.519 -1.269 0.220 0.353 -0.058
H20 1.335 -0.806 0.444 -0.647 0.926 0.133
H21 1.012 0.872 1.008 0.105 0.147 0.105
H22 -1.142 -1.135 0.138 0.102 0.159 -0.215
H23 -1.427 0.487 0.739 -0.711 0.866 -0.223
H24 -0.030 -1.695 2.286 -0.245 0.623 -0.201
H25 -2.905 -0.671 2.463 0.430 -0.417 -0.379
H26 -2.141 -1.769 3.629 0.404 0.656 -1.674

**C=C[C@@H](S/C=C\CCl)[C@@H]1CO1**

Energy above the relaxed shape: 6.360 eV

atom x y z Fx Fy Fz
C1 0.594 -2.163 2.064 -0.893 2.128 -1.227
C2 1.119 -0.888 1.816 -3.668 -2.712 -0.028
C3 0.357 0.377 1.352 -0.769 -4.211 1.239
S4 1.114 1.082 -0.085 -0.628 -1.083 -1.347
C5 0.828 -0.325 -1.259 2.427 -1.572 3.816
C6 0.953 -0.197 -2.561 -1.835 1.536 -1.780
C7 0.819 1.220 -3.305 -9.761 -3.468 9.212
Cl8 -1.071 1.163 -4.062 2.058 -0.133 0.183
C9 -1.177 0.108 1.271 7.503 -1.567 -8.957
C10 -1.898 1.218 1.631 -8.971 -0.554 -10.758
O11 -2.016 0.116 2.203 -2.712 -8.010 11.601
H12 -0.505 -2.332 1.790 1.660 0.158 0.600
H13 1.138 -3.052 2.442 -0.165 1.070 -0.328
H14 2.092 -0.704 2.010 3.176 0.388 0.652
H15 0.467 1.028 2.155 0.543 1.661 1.263
H16 1.069 -1.446 -0.781 -1.194 3.146 -1.045
H17 0.687 -1.154 -3.016 0.682 0.511 -0.923
H18 0.430 1.924 -2.503 1.948 -0.161 -1.430
H19 1.438 1.215 -3.980 6.134 1.496 -7.143
H20 -1.368 -0.487 0.304 -0.257 0.865 1.461
H21 -2.902 1.171 0.948 2.028 1.874 0.776
H22 -1.730 2.059 1.940 2.689 8.643 4.163